Electron affinities of radicals (calculated, gas phase, 298.15 K, from a machine-learned potential, ±0.6 kcal/mol)

| radical | anion | electron affinity (kcal/mol) |
| --- | --- | --- |
| [NH]C(=O)c1ccc2cccc(C3CC3)c2c1 | [NH-]C(=O)c1ccc2cccc(C3CC3)c2c1 | 71.9 |